Calculated bond strengths (gas phase, 298.15 K, from a machine-learned potential, ±0.5 kcal/mol):

C=CC(CC#N)S(C)=O:

bond	radicals formed	bond dissociation enthalpy (kcal/mol)
C-C	[CH]=C + CS(=O)[CH]CC#N	100.4
C-C	C=C[CH]S(C)=O + [CH2]C#N	68.0
C-C	[CH2]C(C=C)S(C)=O + [C]#N	118.7
C-S	C=C[CH]CC#N + C[S]=O	40.1
C-S	C=CC(CC#N)[S]=O + [CH3]	55.3
C-H	[CH]=CC(CC#N)S(C)=O + [H]	111.5
C-H	C=[C]C(CC#N)S(C)=O + [H]	108.5
C-H	C=C[C](CC#N)S(C)=O + [H]	85.1
C-H	C=CC([CH]C#N)S(C)=O + [H]	91.8
C-H	[CH2]S(=O)C(C=C)CC#N + [H]	101.7

C=CC(CC(C)=O)S(C)=O:

bond	radicals formed	bond dissociation enthalpy (kcal/mol)
C-C	[CH]=C + CC(=O)C[CH]S(C)=O	98.6
C-C	C=C[CH]S(C)=O + [CH2]C(C)=O	70.8
C-C	[CH2]C(C=C)S(C)=O + C[C]=O	83.3
C-C	C=CC(C[C]=O)S(C)=O + [CH3]	85.6
C-S	C=C[CH]CC(C)=O + C[S]=O	41.1
C-S	C=CC(CC(C)=O)[S]=O + [CH3]	54.8
C-H	[CH]=CC(CC(C)=O)S(C)=O + [H]	111.6
C-H	C=[C]C(CC(C)=O)S(C)=O + [H]	108.6
C-H	C=C[C](CC(C)=O)S(C)=O + [H]	84.3
C-H	C=CC([CH]C(C)=O)S(C)=O + [H]	92.2
C-H	[CH2]C(=O)CC(C=C)S(C)=O + [H]	96.8
C-H	[CH2]S(=O)C(C=C)CC(C)=O + [H]	101.8

C=CC(CC)S(C)=O:

bond	radicals formed	bond dissociation enthalpy (kcal/mol)
C-C	[CH]=C + CC[CH]S(C)=O	99.4
C-C	C=C[CH]S(C)=O + [CH2]C	75.2
C-C	[CH2]C(C=C)S(C)=O + [CH3]	88.9
C-S	C=C[CH]CC + C[S]=O	40.7
C-S	C=CC(CC)[S]=O + [CH3]	54.7
C-H	[CH]=CC(CC)S(C)=O + [H]	111.0
C-H	C=[C]C(CC)S(C)=O + [H]	107.7
C-H	C=C[C](CC)S(C)=O + [H]	84.8
C-H	C=CC([CH]C)S(C)=O + [H]	97.6
C-H	[CH2]CC(C=C)S(C)=O + [H]	101.5
C-H	[CH2]S(=O)C(C=C)CC + [H]	101.6

C=CC(CCO)S(C)=O:

bond	radicals formed	bond dissociation enthalpy (kcal/mol)
C-C	[CH]=C + CS(=O)[CH]CCO	98.6
C-C	C=C[CH]S(C)=O + [CH2]CO	78.5
C-C	[CH2]C(C=C)S(C)=O + [CH2]O	88.3
C-O	[CH2]CC(C=C)S(C)=O + [OH]	96.8
C-S	C=C[CH]CCO + C[S]=O	43.2
C-S	C=CC(CCO)[S]=O + [CH3]	57.2
C-H	[CH]=CC(CCO)S(C)=O + [H]	111.6
C-H	C=[C]C(CCO)S(C)=O + [H]	108.5
C-H	C=C[C](CCO)S(C)=O + [H]	84.4
C-H	C=CC([CH]CO)S(C)=O + [H]	95.7
C-H	C=CC(C[CH]O)S(C)=O + [H]	92.9
O-H	C=CC(CC[O])S(C)=O + [H]	107.6
C-H	[CH2]S(=O)C(C=C)CCO + [H]	101.3

C=CC(CCl)S(C)=O:

bond	radicals formed	bond dissociation enthalpy (kcal/mol)
C-C	[CH]=C + CS(=O)[CH]CCl	98.5
C-C	C=C[CH]S(C)=O + [CH2]Cl	73.4
C-Cl	[CH2]C(C=C)S(C)=O + [Cl]	82.6
C-S	C=C[CH]CCl + C[S]=O	39.6
C-S	C=CC(CCl)[S]=O + [CH3]	54.9
C-H	[CH]=CC(CCl)S(C)=O + [H]	111.8
C-H	C=[C]C(CCl)S(C)=O + [H]	108.9
C-H	C=C[C](CCl)S(C)=O + [H]	84.4
C-H	C=CC([CH]Cl)S(C)=O + [H]	96.8
C-H	[CH2]S(=O)C(C=C)CCl + [H]	101.2

C=CC(CN)S(C)=O:

bond	radicals formed	bond dissociation enthalpy (kcal/mol)
C-C	[CH]=C + CS(=O)[CH]CN	99.3
C-C	C=C[CH]S(C)=O + [CH2]N	69.1
C-N	[CH2]C(C=C)S(C)=O + [NH2]	85.4
C-S	C=C[CH]CN + C[S]=O	41.6
C-S	C=CC(CN)[S]=O + [CH3]	54.7
C-H	[CH]=CC(CN)S(C)=O + [H]	111.5
C-H	C=[C]C(CN)S(C)=O + [H]	108.6
C-H	C=C[C](CN)S(C)=O + [H]	85.2
C-H	C=CC([CH]N)S(C)=O + [H]	88.6
N-H	C=CC(C[NH])S(C)=O + [H]	101.1
C-H	[CH2]S(=O)C(C=C)CN + [H]	101.2